# Calculated electron affinities of radicals (isolated molecules, 298.15 K, machine-learned potential, ±0.02 eV)

radical: anion, electron affinity (eV)
C=CCOC(=O)[C](O)S: C=CCOC(=O)[C-](O)S, 1.568
C=CCOC(=O)C(O)[S]: C=CCOC(=O)C(O)[S-], 2.783